Geometry, computed (isolated molecules, Å, at the energy minimum)

24
C10H10FNO2
H 0.5375 -1.5962 2.0014
C -0.3982 0.2907 2.1370
H 3.3426 -0.4131 -0.7848
H 1.7781 1.3133 0.1063
H 0.1833 -2.0820 -3.1157
H 0.8335 -0.7298 3.5283
C 1.8283 -1.3242 -1.9823
H -1.4137 2.1209 -1.2539
H -0.7377 -1.5178 3.2104
F 2.6692 -2.2592 -2.4555
H -0.3225 2.3750 0.1081
H -1.3850 -0.3597 -2.2345
C 2.3063 -0.3873 -1.0870
O 0.0544 1.3902 2.2928
C 0.0925 0.5965 -1.0053
C -0.3513 -0.3659 -1.9135
H -3.6672 0.7480 1.0321
C -0.8678 1.6217 -0.4562
C -1.9083 1.0120 0.4406
O -1.4682 0.0278 1.3332
N -3.1361 1.2674 0.3359
C 0.5121 -1.3334 -2.4106
C 0.0933 -0.9696 2.7739
C 1.4249 0.5747 -0.6008

Structure: CC(=O)OC(=N)Cc1ccc(F)cc1